**Conformers, computed (isolated molecules, atoms numbered as in the SMILES, hydrogens last, ±0.004 eV)**

COC(=O)COC(=O)c1cccc(NC(C)=O)c1:

conformer,shape,ΔE (eV)
1,C1-O2-C3-O4 0°; O2-C3-C5-O6 -175°; C3-C5-O6-C7 74°; C5-O6-C7-O8 4°; O6-C7-C9-C10 2°,0.000
2,C1-O2-C3-O4 1°; O2-C3-C5-O6 174°; C3-C5-O6-C7 -74°; C5-O6-C7-O8 -5°; O6-C7-C9-C10 172°,0.015
3,C1-O2-C3-O4 -3°; O2-C3-C5-O6 -14°; C3-C5-O6-C7 -70°; C5-O6-C7-O8 -1°; O6-C7-C9-C10 -2°,0.021
4,C1-O2-C3-O4 3°; O2-C3-C5-O6 14°; C3-C5-O6-C7 70°; C5-O6-C7-O8 2°; O6-C7-C9-C10 2°,0.023
5,C1-O2-C3-O4 -1°; O2-C3-C5-O6 -175°; C3-C5-O6-C7 72°; C5-O6-C7-O8 4°; O6-C7-C9-C10 177°,0.038

CN(C1CCCC1)[C@@H]1NCN[C@H]2CCC[C@@H]21:

conformer,shape,ΔE (eV)
1,C1-N2-C3-C4 63°; C1-N2-C8-N9 65°,0.000
2,C1-N2-C3-C4 -178°; C1-N2-C8-N9 61°,0.026
3,C1-N2-C3-C4 -48°; C1-N2-C8-N9 65°,0.060
4,C1-N2-C3-C4 162°; C1-N2-C8-N9 48°,0.076
5,C1-N2-C3-C4 -47°; C1-N2-C8-N9 -156°,0.081